Interaction energies of CC(O)(O)CCl and acetylene, C#C, H···C (computed, isolated molecules, molecules kept rigid in the shapes that they have in contact, zero with the same shapes far apart, ±0.4 kJ/mol)

distance (Å): energy (kJ/mol)
1.99: -10
2.19: -17
2.39: -19
2.59: -18
2.79: -16
3.09: -12
3.39: -9
3.89: -6
4.39: -3
5.39: -1
6.39: -1
8.39: 0